Calculated forces (eV/Å, ±0.009) and positions (Å), a distorted molecule. Atoms in the order of the SMILES, hydrogens last

## O=C(C[C@@H]1CO1)O/N=C/CO

Energy above the relaxed shape: 1.423 eV

{"atoms": ["O", "C", "C", "C", "C", "O", "O", "N", "C", "C", "O", "H", "H", "H", "H", "H", "H", "H", "H", "H"],
 "forces": [[-2.522, -3.332, -2.364], [3.073, 3.65, 1.674], [-1.843, 0.378, 4.416], [0.725, -4.665, -2.112], [-0.695, 1.779, -3.962], [1.415, -0.141, 0.074], [-1.378, -1.217, 0.075], [2.448, 3.407, 1.524], [-3.728, -4.017, -1.932], [3.27, -1.063, -2.05], [0.118, -0.094, 0.145], [0.021, 1.746, -0.578], [-0.293, -0.011, -1.38], [0.265, 0.302, 1.057], [-0.014, -0.211, 2.814], [-0.215, 0.624, 0.215], [1.246, 1.15, 0.502], [-1.199, 2.462, -0.37], [-0.435, -0.786, 2.074], [-0.26, 0.039, 0.174]],
 "positions": [[-0.32, -0.831, -1.222], [0.314, -0.097, -0.614], [1.821, 0.201, -0.824], [2.457, -0.727, -1.666], [3.125, -2.023, -1.114], [3.826, -0.841, -1.566], [-0.167, 0.756, 0.348], [-1.664, 0.445, 0.593], [-1.953, 1.343, 1.507], [-3.507, 1.261, 1.856], [-4.187, 0.355, 1.037], [1.936, 1.177, -1.174], [2.262, 0.194, 0.229], [2.069, -0.857, -2.712], [3.233, -2.218, -0.124], [3.245, -2.895, -1.775], [-1.297, 1.916, 2.071], [-3.836, 2.219, 1.704], [-3.552, 1.051, 2.868], [-3.54, -0.03, 0.426]]}